Conformers (computed, isolated molecules, atoms numbered as in the SMILES, hydrogens last, ±0.004 eV)

CC(=O)NC(=O)n1ccnc1

| conformer | shape | energy above the lowest (eV) |
| --- | --- | --- |
| 1 | C1-C2-N4-C5 0°; C2-N4-C5-O6 0°; N4-C5-N7-C8 0° | 0.000 |
| 2 | C1-C2-N4-C5 -3°; C2-N4-C5-O6 -4°; N4-C5-N7-C8 171° | 0.005 |
| 3 | C1-C2-N4-C5 163°; C2-N4-C5-O6 -133°; N4-C5-N7-C8 -170° | 0.160 |
| 4 | C1-C2-N4-C5 -165°; C2-N4-C5-O6 135°; N4-C5-N7-C8 -19° | 0.174 |
| 5 | C1-C2-N4-C5 -174°; C2-N4-C5-O6 11°; N4-C5-N7-C8 -167° | 0.236 |

CC(=O)N[C@H](B(O)O)[C@H]1C[C@@H](C(=O)O)O[C@@](Cl)(B(O)O)N1

| conformer | shape | energy above the lowest (eV) |
| --- | --- | --- |
| 1 | C1-C2-N4-C5 175°; C2-N4-C5-B6 -157°; N4-C5-B6-O7 -166°; C5-B6-O7-H27 5°; C5-B6-O8-H28 180°; C5 on C9 equatorial; C12 on C11 equatorial; Cl17 on C16 axial; B18 on C16 equatorial; hydrogen bond O7-H···N21 2.01 Å; hydrogen bond O19-H···O15 2.28 Å | 0.000 |
| 2 | C1-C2-N4-C5 178°; C2-N4-C5-B6 -74°; N4-C5-B6-O7 -113°; C5-B6-O7-H27 178°; C5-B6-O8-H28 -1°; C5 on C9 equatorial; C12 on C11 equatorial; Cl17 on C16 axial; B18 on C16 equatorial; hydrogen bond O8-H···O3 1.93 Å; hydrogen bond O14-H···O15 1.94 Å | 0.216 |
| 3 | C1-C2-N4-C5 -10°; C2-N4-C5-B6 -133°; N4-C5-B6-O7 174°; C5-B6-O7-H27 177°; C5-B6-O8-H28 -180°; C5 on C9 equatorial; C12 on C11 equatorial; Cl17 on C16 axial; B18 on C16 equatorial; hydrogen bond O19-H···O15 2.24 Å | 0.604 |
| 4 | C1-C2-N4-C5 -10°; C2-N4-C5-B6 -122°; N4-C5-B6-O7 -37°; C5-B6-O7-H27 179°; C5-B6-O8-H28 178°; C5 on C9 equatorial; C12 on C11 equatorial; Cl17 on C16 axial; B18 on C16 equatorial | 0.621 |